Distorted molecules: calculated positions (bohr) and forces (hartree/bohr, ±0.00018); atoms in the order of the SMILES, hydrogens last

CO/C(CC(C)C)=N\C[N+](=O)[O-]

Energy above the relaxed shape: 0.2127 hartree

atom x y z Fx Fy Fz
C1 -4.848 -1.250 -1.295 -0.2094 0.0875 -0.1581
O2 -3.119 -2.241 -0.307 0.2821 -0.1813 0.1656
C3 -0.505 -1.540 -0.141 -0.0828 0.0612 -0.0744
C4 -0.006 0.601 -1.893 -0.0313 0.1126 0.2099
C5 2.385 2.026 -1.429 0.0481 -0.0179 0.0099
C6 2.564 3.552 1.169 -0.1332 -0.0794 -0.0032
C7 2.910 3.744 -3.687 0.0183 0.0808 0.0610
N8 1.215 -2.428 1.079 0.0411 -0.0810 0.0682
C9 0.592 -4.733 2.626 -0.0653 0.0683 -0.0446
N10 -1.199 -3.994 4.776 0.0645 0.1069 -0.0661
O11 -2.042 -5.599 5.817 -0.0771 -0.2201 0.0953
O12 -1.739 -1.931 5.445 0.0135 0.1031 -0.0186
H13 -6.581 -2.583 -1.102 0.0188 0.0270 -0.0076
H14 -4.507 -0.914 -3.435 -0.0155 0.0014 0.0230
H15 -5.186 0.465 -0.381 -0.0278 0.0417 0.0047
H16 -0.089 0.148 -3.558 -0.0203 -0.0499 -0.1838
H17 -1.539 2.264 -1.327 0.0252 -0.0448 -0.0240
H18 3.940 0.494 -1.440 -0.0170 0.0254 0.0048
H19 1.126 5.105 1.130 0.0134 -0.0094 -0.0017
H20 1.793 2.137 2.881 0.0320 0.0401 -0.0436
H21 4.289 4.231 1.298 0.0835 0.0306 0.0186
H22 3.152 2.879 -5.434 0.0003 -0.0181 -0.0300
H23 1.384 5.355 -3.761 0.0270 -0.0314 -0.0036
H24 4.844 4.838 -3.172 -0.0429 -0.0229 -0.0173
H25 -0.813 -5.799 1.492 0.0233 -0.0109 0.0087
H26 2.081 -5.590 3.553 0.0314 -0.0196 0.0069

COC[C@H]1CS1

Energy above the relaxed shape: 0.0042 hartree

atom x y z Fx Fy Fz
C1 3.671 -2.076 1.035 0.0216 0.0018 0.0175
O2 1.313 -0.953 1.506 0.0074 0.0023 -0.0108
C3 0.019 -0.706 -0.804 -0.0270 0.0055 0.0105
C4 -2.540 0.427 -0.192 -0.0010 -0.0238 0.0104
C5 -2.775 3.165 0.011 -0.0214 0.0204 0.0236
S6 -4.224 1.855 -2.752 -0.0068 0.0000 -0.0138
H7 4.657 -2.174 2.875 -0.0042 0.0005 -0.0105
H8 3.503 -4.003 0.316 -0.0031 -0.0003 -0.0027
H9 4.870 -0.964 -0.280 -0.0090 -0.0037 0.0051
H10 0.913 0.559 -2.158 0.0088 0.0002 -0.0004
H11 -0.231 -2.568 -1.637 0.0005 -0.0030 -0.0056
H12 -3.761 -0.700 1.068 0.0101 0.0058 -0.0072
H13 -4.131 3.970 1.423 0.0159 -0.0099 -0.0149
H14 -1.142 4.303 -0.329 0.0082 0.0040 -0.0012